## Computed proton affinities (gas phase, 298.15 K, ±0.4 kcal/mol)

### CCC(C)CC#N

{"ion_formed": "CCC(C)CC#[NH+]", "atom": "N", "proton_affinity_kcal_per_mol": 192.6}

### CCC(C)CC(=O)O

{"ion_formed": "CCC(C)CC(O)=[OH+]", "atom": "O", "proton_affinity_kcal_per_mol": 194.4}